Spiral of single atoms of Li, Li28, computed

Start (Å):
Li -1.94 0.06 0.07
Li -1.42 -1.92 0.02
Li 0.19 -2.81 0.05
Li 2.00 -2.39 0.07
Li 3.38 -1.03 -0.02
Li 3.68 0.82 0.11
Li 3.17 2.61 0.00
Li 1.93 3.93 -0.02
Li 0.06 4.65 0.02
Li -1.80 4.45 -0.02
Li -3.53 3.62 0.02
Li -4.79 2.17 -0.07
Li -5.35 0.34 0.05
Li -5.46 -1.43 0.03
Li -4.92 -3.39 -0.05
Li -3.64 -4.73 0.09
Li -2.10 -5.80 -0.03
Li -0.19 -6.35 0.05
Li 1.77 -6.48 -0.11
Li 3.51 -5.79 0.03
Li 5.05 -4.81 -0.00
Li 6.22 -3.33 -0.01
Li 7.05 -1.56 -0.11
Li 7.43 0.29 0.01
Li 7.22 2.17 -0.09
Li 6.75 4.03 0.08
Li 5.50 5.55 -0.05
Li 4.07 6.95 -0.03

Relaxed: Li28
Energy released: 3718 kJ/mol, ±2%

Relaxed positions (Å):
Li (-0.22, 0.57, 3.06); Li (1.10, -2.96, -3.00); Li (0.10, -3.14, -0.09); Li (1.00, -0.65, -1.43); Li (3.37, -0.59, -3.05); Li (2.85, 1.37, 2.58); Li (3.24, 3.38, 0.06); Li (1.86, 2.09, -2.29); Li (0.82, 1.72, 0.40); Li (-1.24, 1.47, -1.72); Li (1.53, -0.96, 1.41); Li (-1.23, -0.48, 0.55); Li (-1.97, 2.33, 1.02); Li (-3.77, 0.01, -0.26); Li (-1.73, -1.59, -2.04); Li (-2.77, -3.01, 0.52); Li (-0.73, -5.40, 1.48); Li (-0.65, -2.60, 2.66); Li (2.01, -3.83, 2.03); Li (2.02, -1.32, 4.09); Li (0.36, -0.07, -4.04); Li (3.12, -2.52, -0.65); Li (5.88, -0.88, -0.93); Li (4.36, -1.30, 1.89); Li (3.54, 0.48, -0.30); Li (5.69, 1.53, 1.00); Li (5.09, 1.95, -2.04); Li (0.24, 4.24, -0.82)

Heated to 2200 K, 1.5 ps at each temperature: Li18, 2 Li3, Li2 and 2 Li

Spring of single atoms of Mg, Mg25

Start (Å):
Mg (3.45, 0.04, 0.10); Mg (2.67, 1.96, 0.47); Mg (0.87, 3.02, 0.78); Mg (-1.18, 3.13, 1.37); Mg (-2.87, 1.75, 1.84); Mg (-3.19, -0.36, 2.18); Mg (-2.46, -2.21, 2.65); Mg (-0.71, -3.29, 3.14); Mg (1.46, -2.97, 3.69); Mg (2.89, -1.48, 4.03); Mg (3.30, 0.60, 4.51); Mg (2.31, 2.28, 5.00); Mg (0.35, 3.35, 5.31); Mg (-1.76, 2.84, 5.85); Mg (-3.03, 1.20, 6.22); Mg (-3.15, -0.81, 6.72); Mg (-2.11, -2.57, 7.12); Mg (-0.08, -3.25, 7.58); Mg (1.88, -2.67, 8.04); Mg (3.11, -0.92, 8.40); Mg (3.16, 1.15, 8.86); Mg (1.83, 2.86, 9.24); Mg (-0.21, 3.24, 9.80); Mg (-2.14, 2.44, 10.30); Mg (-3.32, 0.57, 10.77)

Relaxed: Mg25
Energy released: 1113 kcal/mol, ±2%

Relaxed positions (Å):
Mg (-0.21, 0.07, 5.25); Mg (2.57, -0.85, 3.79); Mg (0.75, 1.35, 2.65); Mg (-1.30, 3.51, 3.28); Mg (-4.26, 2.88, 3.76); Mg (-5.17, 0.10, 3.67); Mg (-3.12, -2.15, 3.00); Mg (-0.13, -1.85, 2.80); Mg (1.20, -2.78, 5.66); Mg (4.22, -2.19, 6.01); Mg (5.46, 0.15, 4.75); Mg (3.01, 1.99, 4.51); Mg (0.56, 3.19, 5.54); Mg (-2.19, 2.36, 5.99); Mg (-5.06, 1.49, 6.29); Mg (-3.09, -0.78, 5.77); Mg (-1.53, -3.25, 5.24); Mg (-0.81, -1.52, 7.79); Mg (2.07, -0.34, 7.18); Mg (5.05, 0.28, 7.66); Mg (5.44, 2.81, 6.20); Mg (2.79, 2.50, 7.64); Mg (-0.11, 1.56, 8.11); Mg (-2.90, 0.69, 8.44); Mg (-2.16, 0.65, 2.98)

Heated to 2200 K, 1.5 ps at each temperature: Mg11, 2 Mg2 and 10 Mg